Calculated proton affinities (isolated molecules, 298.15 K, ±0.5 kcal/mol)

**O=C1CC(CO)N1**

ion formed	atom	proton affinity (kcal/mol)
OCC1CC(=[OH+])N1	O	209.4

**O=C1CC(Cc2ccccc2)N1**

ion formed	atom	proton affinity (kcal/mol)
[OH+]=C1CC(Cc2ccccc2)N1	O	210.6

**O=C1CC(Cl)N1**

ion formed	atom	proton affinity (kcal/mol)
[OH+]=C1CC(Cl)N1	O	197.5

**O=C1CC(F)N1**

ion formed	atom	proton affinity (kcal/mol)
[OH+]=C1CC(F)N1	O	196.0

**O=C1CC(O)N1**

ion formed	atom	proton affinity (kcal/mol)
OC1CC(=[OH+])N1	O	203.4

**O=C1CC(OC(F)(F)F)N1**

ion formed	atom	proton affinity (kcal/mol)
[OH+]=C1CC(OC(F)(F)F)N1	O	194.4

**O=C1CC(Oc2ccccc2)N1**

ion formed	atom	proton affinity (kcal/mol)
[OH+]=C1CC(Oc2ccccc2)N1	O	205.2
O=C1CC([OH+]c2ccccc2)N1	O	186.5

**O=C1CC([N+](=O)[O-])N1**

ion formed	atom	proton affinity (kcal/mol)
O=[N+]([O-])C1CC(=[OH+])N1	O	189.9

**O=C1CC([SiH3])N1**

ion formed	atom	proton affinity (kcal/mol)
[OH+]=C1CC([SiH3])N1	O	207.2

**O=C1CC(c2ccc(C(F)(F)F)cc2)N1**

ion formed	atom	proton affinity (kcal/mol)
[OH+]=C1CC(c2ccc(C(F)(F)F)cc2)N1	O	204.3

**O=C1CC(c2ccc(F)cc2)N1**

ion formed	atom	proton affinity (kcal/mol)
[OH+]=C1CC(c2ccc(F)cc2)N1	O	206.9

**O=C1CC(c2ccco2)N1**

ion formed	atom	proton affinity (kcal/mol)
[OH+]=C1CC(c2ccco2)N1	O	209.0